# Geometry and vibrations (computed, gas phase, Å, at the energy minimum)

## O=C(OCCOC1Cc2ccccc2C1)[C@@H]1CC[C@H]2CCC[C@H]21, C20H26O3

Frequencies (harmonic, cm-1): 15, 28, 41, 55, 60, 70, 86, 125, 146, 168, 188, 193, 215, 242, 269, 298, 326, 348, 353, 373, 378, 401, 426, 462, 500, 522, 547, 554, 557, 586, 604, 673, 701, 711, 732, 752, 764, 802, 813, 834, 849, 859, 875, 877, 891, 904, 910, 917, 928, 938, 947, 950, 967, 980, 988, 997, 1001, 1027, 1042, 1048, 1053, 1064, 1072, 1081, 1089, 1107, 1138, 1153, 1159, 1169, 1170, 1171, 1184, 1189, 1197, 1210, 1225, 1235, 1239, 1246, 1250, 1274, 1278, 1285, 1304, 1310, 1314, 1317, 1322, 1325, 1335, 1341, 1346, 1351, 1359, 1360, 1372, 1377, 1397, 1419, 1440, 1466, 1477, 1490, 1491, 1493, 1495, 1498, 1508, 1512, 1513, 1518, 1632, 1657, 1801, 2983, 3017, 3022, 3030, 3030, 3034, 3036, 3037, 3044, 3046, 3055, 3067, 3080, 3083, 3086, 3095, 3096, 3098, 3104, 3110, 3113, 3147, 3170, 3177, 3188, 3201
Zero-point energy: 1123 kJ/mol
Entropy at 298.15 K (vibrations below 60 cm^-1 counted as 60): 608.8 J/(mol K)
Rotational constants (GHz): 0.310, 0.278, 0.190

49
O=C(OCCOC1Cc2ccccc2C1)[C@@H]1CC[C@H]2CCC[C@H]21 C20H26O3
H 2.366 3.437 -0.157
C 0.301 -2.745 -0.981
C -2.828 0.894 1.997
C -3.313 -0.749 0.072
C 0.204 2.562 0.561
H -3.656 -0.227 -2.039
H -3.674 1.135 -0.925
C -1.682 0.366 -1.267
C -3.194 0.177 -1.139
H -3.693 1.375 1.531
H -4.316 -0.783 0.497
H 2.016 1.428 -2.427
C 2.543 1.804 -1.544
H -1.245 -0.533 -1.707
H 2.975 -1.939 -2.262
C -1.172 1.978 0.690
C -2.279 -0.196 1.062
C 1.459 -2.021 -0.735
H -1.259 -3.919 -0.087
C -1.690 1.900 2.119
H 3.576 2.036 -1.832
C 0.153 -3.245 1.380
C 3.172 -0.358 -0.782
C 2.326 -1.260 -1.703
H -0.099 -2.827 -1.983
H -0.898 1.513 2.762
C 3.243 -1.113 0.549
H -1.393 1.215 -1.886
H -1.852 2.574 0.074
O 2.517 0.867 -0.495
H -3.156 0.494 2.956
C 1.971 -1.919 0.557
C 1.322 -2.526 1.623
H 3.328 -0.413 1.378
H 1.709 -2.436 2.630
O 0.503 2.769 -0.746
H -3.040 -1.764 -0.225
H 1.866 3.817 -1.828
O 0.958 2.797 1.467
C -1.202 0.513 0.182
H -1.825 -0.993 1.650
H -0.369 -3.716 2.202
H -1.997 2.868 2.515
H 1.752 -0.684 -2.428
C -0.351 -3.358 0.087
C 1.870 3.059 -1.047
H 4.112 -1.775 0.565
H 4.160 -0.147 -1.202
H -0.218 0.064 0.322

## COC(=O)N1C[C@@H]1S(C)(=O)=O, C5H9NO4S

Frequencies (harmonic, cm-1): 55, 95, 128, 152, 165, 169, 205, 237, 249, 308, 331, 355, 418, 504, 520, 550, 615, 699, 789, 801, 838, 946, 964, 991, 1001, 1020, 1076, 1111, 1141, 1158, 1182, 1189, 1221, 1261, 1311, 1355, 1379, 1411, 1457, 1473, 1485, 1498, 1508, 1510, 1792, 3058, 3070, 3142, 3156, 3165, 3180, 3181, 3186, 3246
Zero-point energy: 401 kJ/mol
Entropy at 298.15 K (vibrations below 60 cm^-1 counted as 60): 438.6 J/(mol K)
Rotational constants (GHz): 1.885, 0.723, 0.657

20
COC(=O)N1C[C@@H]1S(C)(=O)=O C5H9NO4S
C -0.983 0.012 2.446
O 0.391 -0.822 -2.003
H -0.615 -0.537 3.310
H -0.839 2.448 0.580
C 0.380 -2.237 -2.234
H 1.694 1.174 -0.735
H -1.647 0.811 2.762
C -0.190 1.627 0.307
H 1.108 -2.405 -3.018
H 0.803 2.647 -1.403
O 1.270 -0.323 1.183
H -1.450 -0.651 1.723
S 0.441 0.727 1.702
H 0.663 -2.761 -1.325
C 0.773 1.731 -0.833
O -1.247 -1.133 -0.486
O 0.981 1.707 2.595
H -0.609 -2.559 -2.548
N -0.449 0.968 -0.948
C -0.474 -0.422 -1.074